Isomers of C12H18N2 (calculated, isolated molecules, 298.15 K, ±1 kJ/mol)

isomer,relative enthalpy (kJ/mol)
CN(C)c1cccc(/C=C/CCN)c1,0
CN(C)c1cccc(/C=C\CCN)c1,3